# Calculated enthalpies of homolysis (gas phase, 298.15 K, ±0.6 kcal/mol)

## C#Cc1nc2ccc(SC)cc2[nH]1

bond: radicals formed, enthalpy of homolysis (kcal/mol)
C-S: C#Cc1nc2ccc([S])cc2[nH]1 + methyl radical ([CH3]), 65.2
C-S: C#Cc1nc2cc[c]cc2[nH]1 + C[S], 86.0
C-H: C#Cc1nc2ccc(S[CH2])cc2[nH]1 + hydrogen atom ([H]), 93.1
N-H: C#CC1=Nc2ccc(SC)cc2[N]1 + hydrogen atom ([H]), 94.3
C-H: C#Cc1nc2c[c]c(SC)cc2[nH]1 + hydrogen atom ([H]), 112.3
C-H: C#Cc1nc2ccc(SC)[c]c2[nH]1 + hydrogen atom ([H]), 112.7
C-H: C#Cc1nc2[c]cc(SC)cc2[nH]1 + hydrogen atom ([H]), 114.6
C-H: [C]#Cc1nc2ccc(SC)cc2[nH]1 + hydrogen atom ([H]), 127.6
C-C: [C]#C + CSc1ccc2n[c][nH]c2c1, 141.9

## C#Cc1nc2ccccc2[nH]1

N-H: C#CC1=Nc2ccccc2[N]1 + hydrogen atom ([H]), 99.7
C-H: C#Cc1nc2cc[c]cc2[nH]1 + hydrogen atom ([H]), 113.1
C-H: C#Cc1nc2c[c]ccc2[nH]1 + hydrogen atom ([H]), 113.2
C-H: C#Cc1nc2ccc[c]c2[nH]1 + hydrogen atom ([H]), 113.6
C-H: C#Cc1nc2[c]cccc2[nH]1 + hydrogen atom ([H]), 114.7
C-H: [C]#Cc1nc2ccccc2[nH]1 + hydrogen atom ([H]), 129.6
C-C: [C]#C + [c]1nc2ccccc2[nH]1, 141.7

## C=Cc1ccc2nc(-c3ccccc3)[nH]c2c1

N-H: C=Cc1ccc2c(c1)[N]C(c1ccccc1)=N2 + hydrogen atom ([H]), 92.9
C-H: C=[C]c1ccc2nc(-c3ccccc3)[nH]c2c1 + hydrogen atom ([H]), 102.6
C-H: [CH]=Cc1ccc2nc(-c3ccccc3)[nH]c2c1 + hydrogen atom ([H]), 110.9
C-H: C=Cc1ccc2nc(-c3[c]cccc3)[nH]c2c1 + hydrogen atom ([H]), 111.3
C-H: C=Cc1[c]cc2nc(-c3ccccc3)[nH]c2c1 + hydrogen atom ([H]), 112.4
C-H: C=Cc1ccc2nc(-c3c[c]ccc3)[nH]c2c1 + hydrogen atom ([H]), 112.8
C-H: C=Cc1ccc2nc(-c3cc[c]cc3)[nH]c2c1 + hydrogen atom ([H]), 113.0
C-H: C=Cc1[c]c2[nH]c(-c3ccccc3)nc2cc1 + hydrogen atom ([H]), 113.3
C-H: C=Cc1c[c]c2nc(-c3ccccc3)[nH]c2c1 + hydrogen atom ([H]), 114.4
C-C: vinyl radical ([CH]=C) + [c]1ccc2nc(-c3ccccc3)[nH]c2c1, 116.4
C-C: C=Cc1ccc2n[c][nH]c2c1 + phenyl radical ([c]1ccccc1), 124.5

## C=Cc1ccc2nc(Br)[nH]c2c1

C-Br: C=Cc1ccc2n[c][nH]c2c1 + bromine atom ([Br]), 83.5
N-H: C=Cc1ccc2c(c1)[N]C(Br)=N2 + hydrogen atom ([H]), 94.8
C-H: C=[C]c1ccc2nc(Br)[nH]c2c1 + hydrogen atom ([H]), 103.2
C-H: [CH]=Cc1ccc2nc(Br)[nH]c2c1 + hydrogen atom ([H]), 110.9
C-H: C=Cc1[c]cc2nc(Br)[nH]c2c1 + hydrogen atom ([H]), 112.6
C-H: C=Cc1[c]c2[nH]c(Br)nc2cc1 + hydrogen atom ([H]), 113.6
C-H: C=Cc1c[c]c2nc(Br)[nH]c2c1 + hydrogen atom ([H]), 114.7
C-C: vinyl radical ([CH]=C) + Brc1nc2cc[c]cc2[nH]1, 116.3